**Calculated bond strengths (isolated molecules, 298.15 K, ±0.02 eV)**

CC(C)(CCO)C(=O)O:

bond: radicals formed, bond dissociation enthalpy (eV)
- C-C: [CH3] + C[C](CCO)C(=O)O, 3.449
- C-C: C[C](C)C(=O)O + [CH2]CO, 3.476
- C-C: [CH2]C(C)(C)C(=O)O + [CH2]O, 3.811
- C-C: C[C](C)CCO + O=[C]O, 3.932
- C-H: CC(C)(C[CH]O)C(=O)O + [H], 4.019
- C-O: [CH2]CC(C)(C)C(=O)O + [OH], 4.117
- C-H: CC(C)([CH]CO)C(=O)O + [H], 4.334
- C-H: [CH2]C(C)(CCO)C(=O)O + [H], 4.435
- O-H: CC(C)(CC[O])C(=O)O + [H], 4.606
- O-H: CC(C)(CCO)C([O])=O + [H], 4.723
- C-O: CC(C)([C]=O)CCO + [OH], 4.729

CC(C)(CCO)C(F)(F)F:

- C-C: [CH2]C(C)(C)C(F)(F)F + [CH2]O, 3.706
- C-C: C[C](C)C(F)(F)F + [CH2]CO, 3.757
- C-C: [CH3] + C[C](CCO)C(F)(F)F, 3.774
- C-O: [CH2]CC(C)(C)C(F)(F)F + [OH], 4.025
- C-H: CC(C)(C[CH]O)C(F)(F)F + [H], 4.063
- C-C: C[C](C)CCO + F[C](F)F, 4.218
- C-H: CC(C)([CH]CO)C(F)(F)F + [H], 4.298
- C-H: [CH2]C(C)(CCO)C(F)(F)F + [H], 4.458
- O-H: CC(C)(CC[O])C(F)(F)F + [H], 4.539
- C-F: CC(C)(CCO)[C](F)F + [F], 5.508

CC(C)(CCO)C(N)=O:

- C-C: [CH3] + C[C](CCO)C(N)=O, 3.481
- C-C: C[C](C)C(N)=O + [CH2]CO, 3.566
- C-C: C[C](C)CCO + N[C]=O, 3.718
- C-C: [CH2]C(C)(C)C(N)=O + [CH2]O, 3.798
- C-H: CC(C)(C[CH]O)C(N)=O + [H], 4.013
- C-O: [CH2]CC(C)(C)C(N)=O + [OH], 4.148
- C-N: CC(C)([C]=O)CCO + [NH2], 4.288
- C-H: CC(C)([CH]CO)C(N)=O + [H], 4.373
- C-H: [CH2]C(C)(CCO)C(N)=O + [H], 4.384
- O-H: CC(C)(CC[O])C(N)=O + [H], 4.617
- N-H: CC(C)(CCO)C([NH])=O + [H], 4.848